Electron affinities of radicals, computed (gas phase, 298.15 K, ±0.5 kcal/mol)

radical	anion	electron affinity (kcal/mol)
COC[C](C#N)Cc1ccccc1	COC[C-](C#N)Cc1ccccc1	41.1
CC([CH]C=O)C1CC1	CC([CH-]C=O)C1CC1	41.9
COCC=C[CH]C(C)=O	COCC=C[CH-]C(C)=O	45.6
[CH2]C(=O)CC=CCOC	[CH2-]C(=O)CC=CCOC	47.9
CC1CCN(C([NH])=O)C(=O)C1	CC1CCN(C([NH-])=O)C(=O)C1	65.5
CC1[CH]C(=O)N(C(N)=O)CC1	CC1[CH-]C(=O)N(C(N)=O)CC1	48.9
CC(C)N1CC(N(C)C)[CH]C1=O	CC(C)N1CC(N(C)C)[CH-]C1=O	40.4
[C]#Cc1ccccc1Br	[C-]#Cc1ccccc1Br	78.1
O=C([CH]c1ccccc1)C=CCC1CC1	O=C(C=CCC1CC1)[CH-]c1ccccc1	51.8
[CH2]C(=O)ONC(C(=O)O)c1ccc(OC)cc1	[CH2-]C(=O)ONC(C(=O)O)c1ccc(OC)cc1	61.2
COc1ccc(C(NOC(C)=O)C([O])=O)cc1	COc1ccc(C(NOC(C)=O)C(=O)[O-])cc1	94.1
[CH2]C(=O)N1CCOC(C)C1	[CH2-]C(=O)N1CCOC(C)C1	40.8
[CH2]S(=O)(=O)C1COC(C2CC2)C1	[CH2-]S(=O)(=O)C1COC(C2CC2)C1	55.8
CS(=O)(=O)[C]1COC(C2CC2)C1	CS(=O)(=O)[C-]1COC(C2CC2)C1	48.2